Tautomeric equilibria, computed (isolated molecules, 298.15 K, ±0.02 eV)

{"tautomer_a": "C=C(O)C1=CC=CC(C2CC2)C1=N", "tautomer_b": "CC(=O)c1cccc(C2CC2)c1N", "delta_h_a_to_b_ev": -1.839, "delta_g_a_to_b_ev": -1.841}
{"tautomer_a": "CC(=O)C1C=CC=C(C2CC2)C1=N", "tautomer_b": "CC(=O)c1cccc(C2CC2)c1N", "delta_h_a_to_b_ev": -1.466, "delta_g_a_to_b_ev": -1.428}
{"tautomer_a": "CC(=O)C1=CCC=C(C2CC2)C1=N", "tautomer_b": "CC(=O)c1cccc(C2CC2)c1N", "delta_h_a_to_b_ev": -1.337, "delta_g_a_to_b_ev": -1.302}
{"tautomer_a": "C=C(O)c1cccc(C=O)c1Cl", "tautomer_b": "CC(=O)c1cccc(C=O)c1Cl", "delta_h_a_to_b_ev": -0.475, "delta_g_a_to_b_ev": -0.488}
{"tautomer_a": "C=C(O)c1cccc(Cl)c1C(C)C", "tautomer_b": "CC(=O)c1cccc(Cl)c1C(C)C", "delta_h_a_to_b_ev": -0.462, "delta_g_a_to_b_ev": -0.477}
{"tautomer_a": "CC(C)(C)c1c(CO)cccc1C(=N)O", "tautomer_b": "CC(C)(C)c1c(CO)cccc1C(N)=O", "delta_h_a_to_b_ev": -0.533, "delta_g_a_to_b_ev": -0.532}
{"tautomer_a": "CC(C)(C)C1=CC=CC(CN)C1=S", "tautomer_b": "CC(C)(C)c1cccc(CN)c1S", "delta_h_a_to_b_ev": -1.060, "delta_g_a_to_b_ev": -1.043}
{"tautomer_a": "CC(C)C1C(=O)C=CCC1=O", "tautomer_b": "CC(C)c1c(O)cccc1O", "delta_h_a_to_b_ev": -0.437, "delta_g_a_to_b_ev": -0.418}
{"tautomer_a": "CC(C)C1=C(O)C=CCC1=O", "tautomer_b": "CC(C)c1c(O)cccc1O", "delta_h_a_to_b_ev": -0.545, "delta_g_a_to_b_ev": -0.527}
{"tautomer_a": "CC(C)C1=C(O)CC=CC1=O", "tautomer_b": "CC(C)c1c(O)cccc1O", "delta_h_a_to_b_ev": -0.490, "delta_g_a_to_b_ev": -0.481}
{"tautomer_a": "CC(C)C1C(=O)C=CC=C1O", "tautomer_b": "CC(C)c1c(O)cccc1O", "delta_h_a_to_b_ev": -0.654, "delta_g_a_to_b_ev": -0.655}
{"tautomer_a": "CC(C)c1cccc(C(C)(C)C)c1C(=N)O", "tautomer_b": "CC(C)c1cccc(C(C)(C)C)c1C(N)=O", "delta_h_a_to_b_ev": -0.516, "delta_g_a_to_b_ev": -0.532}
{"tautomer_a": "CC(C)=C1CC=CC(O)=C1N(C)C", "tautomer_b": "CC(C)c1cccc(O)c1N(C)C", "delta_h_a_to_b_ev": -1.461, "delta_g_a_to_b_ev": -1.412}
{"tautomer_a": "CC(C)=C1CC=CC(=O)C1N(C)C", "tautomer_b": "CC(C)c1cccc(O)c1N(C)C", "delta_h_a_to_b_ev": -1.070, "delta_g_a_to_b_ev": -1.015}
{"tautomer_a": "CC(C)C1=C(N(C)C)C(=O)C=CC1", "tautomer_b": "CC(C)c1cccc(O)c1N(C)C", "delta_h_a_to_b_ev": -0.766, "delta_g_a_to_b_ev": -0.732}
{"tautomer_a": "CC(C)=C1C=CCC(=O)C1N(C)C", "tautomer_b": "CC(C)c1cccc(O)c1N(C)C", "delta_h_a_to_b_ev": -0.995, "delta_g_a_to_b_ev": -0.939}
{"tautomer_a": "C=C(O)Oc1cccc(C#N)c1CC", "tautomer_b": "CCc1c(C#N)cccc1OC(C)=O", "delta_h_a_to_b_ev": -1.059, "delta_g_a_to_b_ev": -1.078}
{"tautomer_a": "CCC1C(=N)C=CCC1=O", "tautomer_b": "CCc1c(N)cccc1O", "delta_h_a_to_b_ev": -0.852, "delta_g_a_to_b_ev": -0.830}
{"tautomer_a": "CCC1=C(N)C=CCC1=O", "tautomer_b": "CCc1c(N)cccc1O", "delta_h_a_to_b_ev": -0.514, "delta_g_a_to_b_ev": -0.480}
{"tautomer_a": "CCC1=C(O)CC=CC1=N", "tautomer_b": "CCc1c(N)cccc1O", "delta_h_a_to_b_ev": -0.879, "delta_g_a_to_b_ev": -0.870}
{"tautomer_a": "CCC1C(=O)C=CC=C1N", "tautomer_b": "CCc1c(N)cccc1O", "delta_h_a_to_b_ev": -0.674, "delta_g_a_to_b_ev": -0.662}
{"tautomer_a": "C=C(O)Oc1cccc(C(=O)O)c1CC", "tautomer_b": "CCc1c(OC(C)=O)cccc1C(=O)O", "delta_h_a_to_b_ev": -1.050, "delta_g_a_to_b_ev": -1.070}
{"tautomer_a": "CCc1cccc(C(=N)O)c1C(N)=O", "tautomer_b": "CCc1cccc(C(N)=O)c1C(N)=O", "delta_h_a_to_b_ev": -0.550, "delta_g_a_to_b_ev": -0.561}
{"tautomer_a": "CCc1cccc(C(N)=O)c1C(=N)O", "tautomer_b": "CCc1cccc(C(N)=O)c1C(N)=O", "delta_h_a_to_b_ev": -0.585, "delta_g_a_to_b_ev": -0.621}
{"tautomer_a": "CCc1cccc(C(=N)O)c1C(=N)O", "tautomer_b": "CCc1cccc(C(N)=O)c1C(N)=O", "delta_h_a_to_b_ev": -1.107, "delta_g_a_to_b_ev": -1.125}